**Calculated tautomers (isolated molecules, 298.15 K, from a machine-learned potential, ±0.4 kcal/mol)**

tautomer A	tautomer B	ΔH (A to B) (kcal/mol)	ΔG (A to B) (kcal/mol)	B at equilibrium (%)
CC(O)=NCPCCl	CC(=O)NCPCCl	-11.6	-12.2	>99
C=C(O)NCPCCl	CC(=O)NCPCCl	-24.6	-25.4	>99
CC1NCCC1CN=O	CC1NCCC1C=NO	-16.2	-15.7	>99
[O-][N+](O)=CC=C(O)O	O=C(O)CC[N+](=O)[O-]	-22.9	-23.6	>99
O=[N+]([O-])CC=C(O)O	O=C(O)CC[N+](=O)[O-]	-20.4	-21.1	>99
O=C(O)CC=[N+]([O-])O	O=C(O)CC[N+](=O)[O-]	-12.4	-13.1	>99
O=[N+]([O-])C1=C(O)OC1	O=C1OCC1[N+](=O)[O-]	-22.3	-22.3	>99
O=C1OCC1=[N+]([O-])O	O=C1OCC1[N+](=O)[O-]	-12.8	-12.5	>99
COC(=O)C=C(O)SC	COC(=O)CC(=O)SC	-4.9	-6.1	>99
COC(O)=CC(=O)SC	COC(=O)CC(=O)SC	-7.5	-8.7	>99
N#Cc1ncn[nH]1	N#Cc1nc[nH]n1	-1.2	-1.2	88
N#Cc1nnc[nH]1	N#Cc1nc[nH]n1	-6.6	-6.5	>99
C=C(O)C(O)=CC	CCC(=O)C(C)=O	-19.1	-20.1	>99
C=CC(O)C(=C)O	CCC(=O)C(C)=O	-26.0	-27.0	>99
C=C(O)C(=O)CC	CCC(=O)C(C)=O	-4.5	-5.7	>99
C=CC(O)C(C)=O	CCC(=O)C(C)=O	-12.6	-13.5	>99
N#CCNC(S)=NCl	N#CCNC(=S)NCl	-4.5	-4.7	>99
N#CCN=C(S)NCl	N#CCNC(=S)NCl	-12.2	-12.1	>99
CC(C)OC(O)=CCF	CC(C)OC(=O)CCF	-24.8	-24.6	>99
C=C(O)OC(CS)N=O	CC(=O)OC(CS)=NO	-43.1	-43.2	>99
CC(=O)OC(CS)N=O	CC(=O)OC(CS)=NO	-14.6	-14.5	>99
C=C(O)OC(CS)=NO	CC(=O)OC(CS)=NO	-24.0	-24.7	>99